Geometry (calculated, isolated molecules, Å, at the energy minimum)

**CN(C)/C=C/N, C4H10N2**

16
CN(C)/C=C/N
H 0.2550 -1.2679 2.5902
H -1.5382 -1.4166 -0.5084
H 1.5981 1.5715 -2.2608
H 0.1465 2.1677 -2.7435
H 1.7113 0.3087 -0.2522
H -1.8836 -0.0848 0.6148
C 0.0052 0.6366 -1.4303
H 0.0746 0.4745 2.2924
C 0.6527 0.1107 -0.3825
N 0.1242 -0.7744 0.5700
H 1.6161 -0.3364 1.9588
C 0.5345 -0.4531 1.9247
H -1.5937 -1.7248 1.2307
N 0.6440 1.3291 -2.4848
H -1.0490 0.4642 -1.5895
C -1.2977 -1.0050 0.4704

Rotational constants (GHz): 7.991, 1.965, 1.655

**CN(C)/C=C\P(=O)(O)O, C4H10NO3P**

19
CN(C)/C=C\P(=O)(O)O
C 0.6472 2.0517 -1.7354
O 0.1007 -3.1444 1.6112
H -1.5206 0.4839 0.2737
P -0.3773 -1.6746 1.2079
H 1.2387 2.7200 -1.1031
C -0.8642 1.3205 0.0488
H -0.3351 -0.6794 3.0929
H -0.6674 -3.7194 1.6664
O 0.2543 -0.7358 2.3342
H 1.4407 -0.3114 -1.7988
C 0.7242 -0.2399 -0.9886
H -0.1578 2.6298 -2.1873
O -1.8411 -1.5789 1.1468
H -0.3657 1.6427 0.9665
H -1.4700 2.1424 -0.3279
H 1.2130 -2.1836 -0.5021
C 0.6027 -1.3437 -0.2043
N 0.0919 0.9530 -0.9747
H 1.2857 1.6672 -2.5261

Rotational constants (GHz): 2.970, 0.821, 0.755